Electron affinities of radicals, computed (gas phase, 298.15 K, from a machine-learned potential, ±0.4 kcal/mol)

radical: anion, electron affinity (kcal/mol)
[O]C(=O)CC1COC1=O: O=C([O-])CC1COC1=O, 92.1
O=C(O)[CH]C1COC1=O: O=C(O)[CH-]C1COC1=O, 54.7
O=C(O)C[C]1COC1=O: O=C(O)C[C-]1COC1=O, 59.2
O=C1OC[C]1C1CCC1: O=C1OC[C-]1C1CCC1, 41.9
O=C1OC[C]1C1CO1: O=C1OC[C-]1C1CO1, 51.4
O=C1OC[C]1CF: O=C1OC[C-]1CF, 56.2
O=C1OC[C]1F: O=C1OC[C-]1F, 44.0
O=C1OC[C]1O: O=C1OC[C-]1O, 33.5
[O]C1COC1=O: O=C1OCC1[O-], 63.7
O=C1OC[C]1S: O=C1OC[C-]1S, 48.5
O=C1OCC1[S]: O=C1OCC1[S-], 63.9
O=C1OC[C]1[SiH3]: O=C1OC[C-]1[SiH3], 57.2
O=C[C]1COC1=O: O=C[C-]1COC1=O, 73.2
C=C(C)[C]1CCOC1=O: C=C(C)[C-]1CCOC1=O, 43.1
C=C[C]1CCOC1=O: C=C[C-]1CCOC1=O, 42.7